**Conformers (calculated, isolated molecules, atoms numbered as in the SMILES, hydrogens last, ±0.4 kJ/mol)**

CS[C@@H](O)/C=C/C(=O)C1CCC1:

conformer: shape, energy above the lowest (kJ/mol)
1: C1-S2-C3-O4 -65°; S2-C3-O4-H17 -49°; S2-C3-C5-C6 -116°; C5-C6-C7-O8 -180°; C6-C7-C9-C10 -74°, 0.0
2: C1-S2-C3-O4 -66°; S2-C3-O4-H17 -48°; S2-C3-C5-C6 -117°; C5-C6-C7-O8 -4°; C6-C7-C9-C10 175°, 0.9
3: C1-S2-C3-O4 65°; S2-C3-O4-H17 53°; S2-C3-C5-C6 -123°; C5-C6-C7-O8 -177°; C6-C7-C9-C10 -76°, 3.5
4: C1-S2-C3-O4 65°; S2-C3-O4-H17 51°; S2-C3-C5-C6 -126°; C5-C6-C7-O8 -3°; C6-C7-C9-C10 71°, 5.4
5: C1-S2-C3-O4 65°; S2-C3-O4-H17 49°; S2-C3-C5-C6 -123°; C5-C6-C7-O8 5°; C6-C7-C9-C10 -71°, 5.5

CS[C@@H](O)/C=C\C(=O)C1CCC1:

1: C1-S2-C3-O4 -66°; S2-C3-O4-H17 83°; S2-C3-C5-C6 -101°; C5-C6-C7-O8 5°; C6-C7-C9-C10 175°; hydrogen bond O4-H···O8 1.71 Å, 0.0
2: C1-S2-C3-O4 63°; S2-C3-O4-H17 71°; S2-C3-C5-C6 -90°; C5-C6-C7-O8 -3°; C6-C7-C9-C10 74°; hydrogen bond O4-H···O8 1.73 Å, 1.4
3: C1-S2-C3-O4 63°; S2-C3-O4-H17 70°; S2-C3-C5-C6 -88°; C5-C6-C7-O8 -6°; C6-C7-C9-C10 81°; hydrogen bond O4-H···O8 1.73 Å, 2.5
4: C1-S2-C3-O4 63°; S2-C3-O4-H17 -167°; S2-C3-C5-C6 169°; C5-C6-C7-O8 17°; C6-C7-C9-C10 -82°; hydrogen bond O4-H···O8 1.96 Å, 10.2
5: C1-S2-C3-O4 -61°; S2-C3-O4-H17 -54°; S2-C3-C5-C6 87°; C5-C6-C7-O8 -5°; C6-C7-C9-C10 178°, 10.4

C=CO[C@@H](/C=C/C1CC1)OC:

1: C1-C2-O3-C4 -180°; C2-O3-C4-C5 -63°; O3-C4-C5-C6 131°; C5-C6-C7-C8 17°; O3-C4-O10-C11 64°, 0.0
2: C1-C2-O3-C4 9°; C2-O3-C4-C5 166°; O3-C4-C5-C6 -7°; C5-C6-C7-C8 -89°; O3-C4-O10-C11 -58°, 1.3
3: C1-C2-O3-C4 177°; C2-O3-C4-C5 -66°; O3-C4-C5-C6 -19°; C5-C6-C7-C8 87°; O3-C4-O10-C11 63°, 1.7
4: C1-C2-O3-C4 8°; C2-O3-C4-C5 166°; O3-C4-C5-C6 145°; C5-C6-C7-C8 17°; O3-C4-O10-C11 -48°, 3.0
5: C1-C2-O3-C4 -177°; C2-O3-C4-C5 171°; O3-C4-C5-C6 -129°; C5-C6-C7-C8 -27°; O3-C4-O10-C11 166°, 10.0

C=CO[C@@H](/C=C\C1CC1)OC:

1: C1-C2-O3-C4 8°; C2-O3-C4-C5 166°; O3-C4-C5-C6 -171°; C5-C6-C7-C8 -147°; O3-C4-O10-C11 -63°, 0.0
2: C1-C2-O3-C4 177°; C2-O3-C4-C5 -57°; O3-C4-C5-C6 -51°; C5-C6-C7-C8 147°; O3-C4-O10-C11 62°, 0.0
3: C1-C2-O3-C4 -8°; C2-O3-C4-C5 83°; O3-C4-C5-C6 -128°; C5-C6-C7-C8 -152°; O3-C4-O10-C11 66°, 2.3
4: C1-C2-O3-C4 173°; C2-O3-C4-C5 -60°; O3-C4-C5-C6 -93°; C5-C6-C7-C8 40°; O3-C4-O10-C11 64°, 8.9
5: C1-C2-O3-C4 175°; C2-O3-C4-C5 171°; O3-C4-C5-C6 -144°; C5-C6-C7-C8 -39°; O3-C4-O10-C11 -65°, 9.7

COCCC(=O)/C=C(/O)C(F)(F)F:

1: C1-O2-C3-C4 -180°; O2-C3-C4-C5 -180°; C3-C4-C5-O6 1°; C4-C5-C7-C8 175°; C7-C8-O9-H22 178°, 0.0
2: C1-O2-C3-C4 176°; O2-C3-C4-C5 -65°; C3-C4-C5-O6 -85°; C4-C5-C7-C8 167°; C7-C8-O9-H22 173°, 0.9
3: C1-O2-C3-C4 172°; O2-C3-C4-C5 -70°; C3-C4-C5-O6 -40°; C4-C5-C7-C8 170°; C7-C8-O9-H22 177°, 1.7
4: C1-O2-C3-C4 78°; O2-C3-C4-C5 176°; C3-C4-C5-O6 2°; C4-C5-C7-C8 178°; C7-C8-O9-H22 179°, 6.9
5: C1-O2-C3-C4 178°; O2-C3-C4-C5 -65°; C3-C4-C5-O6 -85°; C4-C5-C7-C8 154°; C7-C8-O9-H22 -7°, 7.3

COCCC(=O)/C=C(\O)C(F)(F)F:

1: C1-O2-C3-C4 -178°; O2-C3-C4-C5 66°; C3-C4-C5-O6 93°; C4-C5-C7-C8 180°; C7-C8-O9-H22 -1°; hydrogen bond O9-H···O6 1.67 Å, 0.0
2: C1-O2-C3-C4 -180°; O2-C3-C4-C5 -180°; C3-C4-C5-O6 1°; C4-C5-C7-C8 -180°; C7-C8-O9-H22 0°; hydrogen bond O9-H···O6 1.68 Å, 0.0
3: C1-O2-C3-C4 -66°; O2-C3-C4-C5 -49°; C3-C4-C5-O6 111°; C4-C5-C7-C8 179°; C7-C8-O9-H22 0°; hydrogen bond O9-H···O6 1.67 Å, 4.9
4: C1-O2-C3-C4 78°; O2-C3-C4-C5 177°; C3-C4-C5-O6 7°; C4-C5-C7-C8 -178°; C7-C8-O9-H22 0°; hydrogen bond O9-H···O6 1.68 Å, 7.0
5: C1-O2-C3-C4 80°; O2-C3-C4-C5 75°; C3-C4-C5-O6 140°; C4-C5-C7-C8 -178°; C7-C8-O9-H22 0°; hydrogen bond O9-H···O6 1.66 Å, 8.0